Effects of one substituent, calculated (isolated molecules, 298.15 K, from a machine-learned potential, ±2 kJ/mol)

**Bond dissociation enthalpy**

substituent  molecule                   product                            bond dissociation enthalpy (kJ/mol)
nitro        C=Cc1cnc([N+](=O)[O-])cn1  C=Cc1cnc([N+](=O)[O-])[c]n1 + [H]  456
methylthio   C=Cc1cnc(SC)cn1            C=Cc1cnc(SC)[c]n1 + [H]            445
cyclopropyl  C=Cc1cnc(C2CC2)cn1         C=Cc1cnc(C2CC2)[c]n1 + [H]         445
tert-butyl   C=Cc1cnc(C(C)(C)C)cn1      C=Cc1cnc(C(C)(C)C)[c]n1 + [H]      442
carbamoyl    C=Cc1cnc(C(N)=O)cn1        C=Cc1cnc(C(N)=O)[c]n1 + [H]        457

**Deprotonation enthalpy**

substituent    molecule            product                 deprotonation enthalpy (kJ/mol)
isopropyl      COCNC(=O)C(N)C(C)C  COCNC(=O)C([NH-])C(C)C  1562
ethynyl        C#CC(N)C(=O)NCOC    C#CC([NH-])C(=O)NCOC    1552
dimethylamino  COCNC(=O)C(N)N(C)C  COCNC(=O)C([NH-])N(C)C  1567
methyl         COCNC(=O)C(C)N      COCNC(=O)C(C)[NH-]      1574
cyano          COCNC(=O)C(N)C#N    COCNC(=O)C([NH-])C#N    1504

**Proton affinity**

substituent    molecule           product                proton affinity (kJ/mol)
H              NN1CCNCC1          N[NH+]1CCNCC1          942
acetyl         CC(=O)N1CCN(N)CC1  CC(=O)N1CC[NH+](N)CC1  917
hydroxymethyl  NN1CCN(CO)CC1      N[NH+]1CCN(CO)CC1      950
dimethylamino  CN(C)N1CCN(N)CC1   CN(C)N1CC[NH+](N)CC1   944
cyano          N#CN1CCN(N)CC1     N#CN1CC[NH+](N)CC1     889